**Electron affinities of radicals (computed, isolated molecules, 298.15 K, from a machine-learned potential, ±0.018 eV)**

{"radical": "[O]S(=O)(=O)CCl", "anion": "O=S(=O)([O-])CCl", "electron_affinity_ev": 4.906}
{"radical": "O=S(=O)(O)[CH]Cl", "anion": "O=S(=O)(O)[CH-]Cl", "electron_affinity_ev": 2.553}